**Calculated conformers (gas phase, atoms numbered as in the SMILES, hydrogens last, ±0.1 kcal/mol)**

**CC(=O)Nc1[nH]cnc1C(C)(C)CC(F)F**

conformer: shape | energy above the lowest (kcal/mol)
1: C1-C2-N4-C5 177°; C2-N4-C5-N6 1°; N8-C9-C10-C11 59°; C9-C10-C13-C14 -48°; C10-C13-C14-F15 -180°; hydrogen bond N6-H···O3 1.98 Å | 0.00
2: C1-C2-N4-C5 179°; C2-N4-C5-N6 1°; N8-C9-C10-C11 -107°; C9-C10-C13-C14 65°; C10-C13-C14-F15 72°; hydrogen bond N6-H···O3 2.01 Å | 1.67
3: C1-C2-N4-C5 -180°; C2-N4-C5-N6 4°; N8-C9-C10-C11 -59°; C9-C10-C13-C14 76°; C10-C13-C14-F15 -43°; hydrogen bond N6-H···O3 1.99 Å | 2.12
4: C1-C2-N4-C5 -178°; C2-N4-C5-N6 1°; N8-C9-C10-C11 180°; C9-C10-C13-C14 77°; C10-C13-C14-F15 -176°; hydrogen bond N6-H···O3 1.99 Å | 2.52
5: C1-C2-N4-C5 -178°; C2-N4-C5-N6 -2°; N8-C9-C10-C11 177°; C9-C10-C13-C14 -176°; C10-C13-C14-F15 174°; hydrogen bond N6-H···O3 1.98 Å | 3.16

**CC(=O)Nc1[nH]nc(Cl)c1F**

1: C1-C2-N4-C5 -180°; C2-N4-C5-N6 0°; hydrogen bond N6-H···O3 2.09 Å | 0.00
2: C1-C2-N4-C5 10°; C2-N4-C5-N6 -115° | 4.78

16
CC(=O)Nc1[nH]nc(Cl)c1F conformer 1, 0.00 kcal/mol
C -2.8662 -0.6449 0.1257
C -1.4988 -0.4147 -0.4556
O -1.2598 -0.5345 -1.6438
N -0.5279 -0.0585 0.4403
C 0.7905 0.1960 0.0928
N 1.2930 0.1265 -1.1564
N 2.6069 0.4240 -1.2126
C 2.9408 0.6880 0.0405
Cl 4.5245 1.1219 0.4818
C 1.8430 0.5604 0.8990
F 1.7922 0.7433 2.2176
H -2.9070 -0.4917 1.2011
H -3.1703 -1.6627 -0.1063
H -3.5641 0.0312 -0.3622
H -0.7591 0.0319 1.4137
H 0.7625 -0.1164 -1.9757

16
CC(=O)Nc1[nH]nc(Cl)c1F conformer 2, 4.78 kcal/mol
C -1.9638 0.5716 -0.4514
C -1.0829 0.3254 -1.6449
O -1.4776 0.3230 -2.7877
N 0.2608 0.0988 -1.3779
C 0.7932 -0.1058 -0.1105
N 1.6629 0.7601 0.4722
N 2.0642 0.3816 1.6941
C 1.4198 -0.7547 1.9155
Cl 1.6006 -1.6281 3.3615
C 0.6181 -1.1038 0.8200
F -0.1632 -2.1659 0.7008
H -2.1085 -0.3582 0.0980
H -1.5199 1.2961 0.2292
H -2.9225 0.9303 -0.8082
H 0.7985 -0.1794 -2.1840
H 2.0203 1.6092 0.0734

**CC(=O)Nc1[nH]ncc1C(=O)O**

1: C1-C2-N4-C5 -179°; C2-N4-C5-N6 -1°; C8-C9-C10-O11 180°; C9-C10-O12-H19 180°; hydrogen bond N4-H···O11 2.09 Å; hydrogen bond N6-H···O3 2.09 Å | 0.00
2: C1-C2-N4-C5 180°; C2-N4-C5-N6 0°; C8-C9-C10-O11 0°; C9-C10-O12-H19 180°; hydrogen bond N6-H···O3 2.05 Å | 2.79
3: C1-C2-N4-C5 -180°; C2-N4-C5-N6 0°; C8-C9-C10-O11 180°; C9-C10-O12-H19 0°; hydrogen bond N4-H···O11 2.05 Å; hydrogen bond N6-H···O3 2.08 Å | 4.66

19
CC(=O)Nc1[nH]ncc1C(=O)O conformer 1, 0.00 kcal/mol
C 2.6326 1.7807 0.7342
C 1.3187 1.6409 0.0181
O 0.8518 2.5221 -0.6826
N 0.6713 0.4498 0.2039
C -0.5358 0.1312 -0.3753
N -1.2457 0.9275 -1.1817
N -2.3988 0.3437 -1.6066
C -2.3998 -0.8496 -1.0438
C -1.2478 -1.0547 -0.2477
C -0.7926 -2.1669 0.5501
O 0.2484 -2.1712 1.1834
O -1.6258 -3.2202 0.5383
H 2.9052 0.8918 1.2966
H 3.4031 1.9970 -0.0018
H 2.5676 2.6311 1.4091
H 1.0545 -0.2870 0.7813
H -0.9736 1.8564 -1.4582
H -3.2142 -1.5308 -1.2170
H -1.2191 -3.8918 1.0998

19
CC(=O)Nc1[nH]ncc1C(=O)O conformer 2, 2.79 kcal/mol
C 2.0348 -2.4337 -0.0726
C 0.7043 -1.8413 -0.4464
O -0.1258 -2.4522 -1.0959
N 0.4864 -0.5635 -0.0061
C -0.6683 0.1561 -0.2440
N -1.7144 -0.3158 -0.9346
N -2.7273 0.5835 -1.0323
C -2.2947 1.6451 -0.3814
C -0.9968 1.4495 0.1469
C -0.2096 2.3944 0.9096
O -0.5356 3.5100 1.2215
O 1.0094 1.8817 1.2665
H 1.8573 -3.3400 0.5014
H 2.6574 -1.7552 0.5048
H 2.5539 -2.7141 -0.9860
H 1.1880 -0.0791 0.5293
H -1.7614 -1.2339 -1.3457
H -2.9067 2.5259 -0.2979
H 1.4491 2.5827 1.7631

19
CC(=O)Nc1[nH]ncc1C(=O)O conformer 3, 4.66 kcal/mol
C 1.2117 -1.7368 2.5244
C 0.2550 -1.5743 1.3774
O -0.5737 -2.4188 1.0837
N 0.3698 -0.4054 0.6747
C -0.4223 -0.0771 -0.4000
N -1.3995 -0.8386 -0.9052
N -2.0165 -0.2593 -1.9662
C -1.3993 0.8975 -2.1212
C -0.3732 1.0844 -1.1627
C 0.5789 2.1518 -0.9039
O 1.3913 2.1040 -0.0065
O 0.5426 3.2323 -1.7067
H 0.6333 -1.8677 3.4360
H 1.8841 -0.8909 2.6386
H 1.7902 -2.6433 2.3639
H 1.0544 0.3042 0.9054
H -1.6627 -1.7434 -0.5495
H -1.7155 1.5544 -2.9155
H -0.1484 3.1270 -2.3669

**CC(=O)Nc1[nH]ncc1C(C)(C)C**

1: C1-C2-N4-C5 179°; C2-N4-C5-N6 1°; C8-C9-C10-C11 -119°; hydrogen bond N6-H···O3 2.05 Å | 0.00
2: C1-C2-N4-C5 179°; C2-N4-C5-N6 1°; C8-C9-C10-C11 -180°; hydrogen bond N6-H···O3 2.03 Å | 0.66
3: C1-C2-N4-C5 11°; C2-N4-C5-N6 -87°; C8-C9-C10-C11 0° | 3.45

**CC(=O)Nc1[nH]nnc1C(F)(F)NC(C)=O**

1: C1-C2-N4-C5 -172°; C2-N4-C5-N6 4°; N8-C9-C10-F11 -29°; C9-C10-N13-C14 63°; C10-N13-C14-C15 -178°; hydrogen bond N4-H···O16 2.01 Å; hydrogen bond N6-H···O3 2.07 Å | 0.00
2: C1-C2-N4-C5 -180°; C2-N4-C5-N6 0°; N8-C9-C10-F11 -122°; C9-C10-N13-C14 -179°; C10-N13-C14-C15 178°; hydrogen bond N6-H···O3 2.08 Å; hydrogen bond N13-H···N8 2.22 Å | 2.08
3: C1-C2-N4-C5 179°; C2-N4-C5-N6 1°; N8-C9-C10-F11 24°; C9-C10-N13-C14 -70°; C10-N13-C14-C15 19°; hydrogen bond N6-H···O3 2.08 Å | 4.81
4: C1-C2-N4-C5 -179°; C2-N4-C5-N6 1°; N8-C9-C10-F11 151°; C9-C10-N13-C14 -70°; C10-N13-C14-C15 -20°; hydrogen bond N6-H···O3 2.07 Å | 5.49
5: C1-C2-N4-C5 176°; C2-N4-C5-N6 3°; N8-C9-C10-F11 -32°; C9-C10-N13-C14 66°; C10-N13-C14-C15 156°; hydrogen bond N6-H···O3 2.08 Å | 6.46

**CC(=O)Nc1[nH]nnc1Cn1nnnc1OCC(F)(F)F**

1: C1-C2-N4-C5 177°; C2-N4-C5-N6 -2°; N8-C9-C10-N11 -125°; C9-C10-N11-N12 -69°; N14-C15-O16-C17 0°; hydrogen bond N4-H···N12 2.09 Å; hydrogen bond N6-H···O3 2.07 Å | 0.00
2: C1-C2-N4-C5 178°; C2-N4-C5-N6 -3°; N8-C9-C10-N11 -123°; C9-C10-N11-N12 -68°; N14-C15-O16-C17 0°; hydrogen bond N4-H···N12 2.09 Å; hydrogen bond N6-H···O3 2.08 Å | 0.01
3: C1-C2-N4-C5 173°; C2-N4-C5-N6 -1°; N8-C9-C10-N11 -123°; C9-C10-N11-N12 -69°; N14-C15-O16-C17 0°; hydrogen bond N4-H···N12 2.09 Å; hydrogen bond N6-H···O3 2.07 Å | 0.08
4: C1-C2-N4-C5 174°; C2-N4-C5-N6 -2°; N8-C9-C10-N11 -124°; C9-C10-N11-N12 -70°; N14-C15-O16-C17 -7°; hydrogen bond N4-H···N12 2.09 Å; hydrogen bond N6-H···O3 2.07 Å | 0.08
5: C1-C2-N4-C5 176°; C2-N4-C5-N6 -3°; N8-C9-C10-N11 -125°; C9-C10-N11-N12 -67°; N14-C15-O16-C17 10°; hydrogen bond N4-H···N12 2.07 Å; hydrogen bond N6-H···O3 2.07 Å | 0.43